Bond dissociation enthalpies, computed (isolated molecules, 298.15 K, some bonds left out, machine-learned potential, ±0.5 kcal/mol)

C=CC=CC=NC=O

bond: radicals formed, bond dissociation enthalpy (kcal/mol)
- C-H: C=CC=CC=N[C]=O + [H], 65.7
- C-N: C=CC=CC=[N] + [CH]=O, 77.8
- C-H: C=[C]C=CC=NC=O + [H], 97.8
- C-H: C=CC=C[C]=NC=O + [H], 99.8
- C-H: C=C[C]=CC=NC=O + [H], 104.5
- C-H: C=CC=[C]C=NC=O + [H], 108.5
- C-C: [CH]=CC=C + [CH]=NC=O, 108.9
- C-H: [CH]=CC=CC=NC=O + [H], 112.8
- C-C: [CH]=C + [CH]=CC=NC=O, 118.9

C=CC=CC=NCCO

- C-C: [CH2]N=CC=CC=C + [CH2]O, 68.6
- C-H: C=CC=CC=N[CH]CO + [H], 77.2
- C-N: C=CC=CC=[N] + [CH2]CO, 79.0
- C-H: C=CC=CC=NC[CH]O + [H], 95.0
- C-O: [CH2]CN=CC=CC=C + [OH], 96.4
- C-H: C=[C]C=CC=NCCO + [H], 98.2
- C-H: C=CC=C[C]=NCCO + [H], 98.5
- C-H: C=C[C]=CC=NCCO + [H], 105.1
- O-H: C=CC=CC=NCC[O] + [H], 106.6
- C-C: [CH]=CC=C + [CH]=NCCO, 107.0
- C-H: [CH]=CC=CC=NCCO + [H], 111.9
- C-H: C=CC=[C]C=NCCO + [H], 112.7
- C-C: [CH]=C + [CH]=CC=NCCO, 117.6

C=CC=CC=NN(C)C

- N-N: C=CC=CC=[N] + C[N]C, 59.8
- C-N: C=CC=CC=N[N]C + [CH3], 62.6
- C-H: [CH2]N(C)N=CC=CC=C + [H], 88.6
- C-H: C=CC=C[C]=NN(C)C + [H], 96.2
- C-H: C=[C]C=CC=NN(C)C + [H], 96.2
- C-H: C=C[C]=CC=NN(C)C + [H], 103.8
- C-H: C=CC=[C]C=NN(C)C + [H], 104.1
- C-C: [CH]=CC=C + [CH]=NN(C)C, 109.3
- C-H: [CH]=CC=CC=NN(C)C + [H], 111.8
- C-C: [CH]=C + [CH]=CC=NN(C)C, 117.6

C=CC=NBr

- Br-N: C=CC=[N] + [Br], 45.3
- C-H: C=[C]C=NBr + [H], 104.0
- C-H: [CH]=CC=NBr + [H], 112.1